Acidities of OCC1=CC2CCC1C2 (calculated, gas phase, 298.15 K, machine-learned potential, ±2 kJ/mol):

ion formed: atom | deprotonation enthalpy (kJ/mol)
- [O-]CC1=CC2CCC1C2: O | 1563